Calculated reaction thermochemistry (isolated molecules, 298.15 K, ±0.6 kcal/mol):

reaction: type; heat of reaction (kcal/mol); Gibbs energy of reaction (kcal/mol)
CB(C)CS + ClCl (chlorine) -> CB(C)C(S)Cl + Cl (hydrogen chloride): chlorination of a saturated carbon; -28.5; -28.2
CB(C)CS + ClCl (chlorine) -> CB(CS)CCl + Cl (hydrogen chloride): chlorination of a saturated carbon; -26.7; -25.5
CC(=O)C1COC(=O)C1 + ClCl (chlorine) -> O=C1CC(C(=O)CCl)CO1 + Cl (hydrogen chloride): chlorination of a saturated carbon; -24.8; -24.0
CC(=O)C1COC(=O)C1 + ClCl (chlorine) -> CC(=O)C1(Cl)COC(=O)C1 + Cl (hydrogen chloride): chlorination of a saturated carbon; -28.3; -27.2
CC(=O)CNCN + CN (methylamine) -> CN=C(C)CNCN + O (water): imine formation with methylamine; 0.6; 1.3
CC(=O)CNCN + [H][H] (hydrogen) -> CC(O)CNCN: hydrogenation of the C=O bond; -13.1; -4.6
C=CCNC=CCl + Br (hydrogen bromide) -> C=CCNC(Br)CCl: addition of hydrogen bromide to the C=C bond; -16.5; -6.3
C=CCNC=CCl + Cl (hydrogen chloride) -> CC(Cl)CNC=CCl: addition of hydrogen chloride to the C=C bond; -18.0; -7.4
CC(C)CC=NCCO + [H][H] (hydrogen) -> CC(C)CCNCCO: hydrogenation of the C=N bond; -19.1; -10.3
CC(C)CC=NCCO -> C=CN=CCC(C)C + O (water): loss of water; 6.7; -4.6
C1OCC2SCC2O1 + ClCl (chlorine) -> ClC1OCC2SCC2O1 + Cl (hydrogen chloride): chlorination of a saturated carbon; -33.5; -32.9
C1OCC2SCC2O1 + OO (hydrogen peroxide) -> O=S1CC2OCOCC21 + O (water): oxidation of the sulfur atom with hydrogen peroxide; -50.7; -49.5
OCc1cc(Br)no1 + C (methane) -> CO (methanol) + Cc1cc(Br)no1: exchange of groups with methane; 1.8; 0.1
OCc1cc(Br)no1 -> O=Cc1cc(Br)no1 + [H][H] (hydrogen): loss of hydrogen from the alcohol; 18.4; 10.4
O=[N+]([O-])c1ccc(F)o1 + ClCl (chlorine) -> O=[N+]([O-])c1cc(Cl)c(F)o1 + Cl (hydrogen chloride): chlorination of the aromatic ring; -22.7; -22.4
O=[N+]([O-])c1ccc(F)o1 + ClCl (chlorine) -> O=[N+]([O-])c1oc(F)cc1Cl + Cl (hydrogen chloride): chlorination of the aromatic ring; -22.6; -22.3